Reaction enthalpies from bond strengths, calculated (isolated molecules, 298.15 K, bond dissociation enthalpies in kJ/mol, machine-learned potential, ±2 kJ/mol)

CCc1ncc(N)cn1 + N → NN + CCc1ncccn1; broken N-C in CCc1ncc(N)cn1 437.8, N-H in N 448.6; formed N-N in NN 273.5, C-H in CCc1ncccn1 479.2; ΔH 886.4 - 752.7 = 133.7 kJ/mol

O=C=CC=CCCO + CCl → CCO + O=C=CC=CCCl; broken C-C in O=C=CC=CCCO 289.9, C-Cl in CCl 349.7; formed C-C in CCO 363.9, C-Cl in O=C=CC=CCCl 276.0; ΔH 639.6 - 639.9 = -0.3 kJ/mol

OC(Cl)CCCl + [H][H] → ClCCCCl + O; broken C-O in OC(Cl)CCCl 404.7, H-H in [H][H] 435.4; formed C-H in ClCCCCl 411.0, O-H in O 496.4; ΔH 840.1 - 907.4 = -67.3 kJ/mol